# Bonds broken and formed (calculated, isolated molecules, 298.15 K, bond dissociation enthalpies in kcal/mol, ±0.6 kcal/mol)

CC(C)C1CN(N)CCO1 + methane, C -> CC1CN(N)CCO1 + propane, CCC
Broken: C-C in CC(C)C1CN(N)CCO1 83.0, C-H in methane, C 104.7
Formed: C-C in CC1CN(N)CCO1 89.5, C-H in propane, CCC 98.4
ΔH = 187.7 - 187.9 = -0.2 kcal/mol

CC(C)(C)C1CC([N+](=O)[O-])OC1=O + hydrogen bromide, Br -> CC(C)(C)Br + O=C1CCC([N+](=O)[O-])O1
Broken: C-C in CC(C)(C)C1CC([N+](=O)[O-])OC1=O 82.9, Br-H in hydrogen bromide, Br 87.2
Formed: C-Br in CC(C)(C)Br 71.1, C-H in O=C1CCC([N+](=O)[O-])O1 96.2
ΔH = 170.1 - 167.3 = 2.8 kcal/mol